Computed bond dissociation enthalpy by substituent (isolated molecules, 298.15 K, ±0.02 eV)

| substituent | molecule | product | bond dissociation enthalpy (eV) |
| --- | --- | --- | --- |
| methylsulfonyl | CCCC(C)(C)S(C)(=O)=O | [CH2]C(C)(CCC)S(C)(=O)=O + [H] | 4.407 |
| formyl | CCCC(C)(C)C=O | [CH2]C(C)(C=O)CCC + [H] | 4.409 |
| aminomethyl | CCCC(C)(C)CN | [CH2]C(C)(CN)CCC + [H] | 4.411 |
| dimethylamino | CCCC(C)(C)N(C)C | [CH2]C(C)(CCC)N(C)C + [H] | 4.416 |
| acetyl | CCCC(C)(C)C(C)=O | [CH2]C(C)(CCC)C(C)=O + [H] | 4.421 |
| hydroxy | CCCC(C)(C)O | [CH2]C(C)(O)CCC + [H] | 4.432 |
| vinyl | C=CC(C)(C)CCC | [CH2]C(C)(C=C)CCC + [H] | 4.439 |
| acetoxy | CCCC(C)(C)OC(C)=O | [CH2]C(C)(CCC)OC(C)=O + [H] | 4.448 |
| amino | CCCC(C)(C)N | [CH2]C(C)(N)CCC + [H] | 4.449 |
| fluoro | CCCC(C)(C)F | [CH2]C(C)(F)CCC + [H] | 4.469 |
| ethynyl | C#CC(C)(C)CCC | C#CC([CH2])(C)CCC + [H] | 4.479 |
| cyano | CCCC(C)(C)C#N | [CH2]C(C)(C#N)CCC + [H] | 4.491 |

| substituent | molecule | product | bond dissociation enthalpy (eV) |
| --- | --- | --- | --- |
| tert-butyl | CC(C)(C)c1cccc2cc(C#N)[nH]c12 | CC(C)(C)c1[c]ccc2cc(C#N)[nH]c12 + [H] | 4.829 |
| acetyl | CC(=O)c1cccc2cc(C#N)[nH]c12 | CC(=O)c1[c]ccc2cc(C#N)[nH]c12 + [H] | 4.879 |
| benzyl | N#Cc1cc2cccc(Cc3ccccc3)c2[nH]1 | N#Cc1cc2cc[c]c(Cc3ccccc3)c2[nH]1 + [H] | 4.903 |
| H | N#Cc1cc2ccccc2[nH]1 | N#Cc1cc2cc[c]cc2[nH]1 + [H] | 4.906 |
| amino | N#Cc1cc2cccc(N)c2[nH]1 | N#Cc1cc2cc[c]c(N)c2[nH]1 + [H] | 4.930 |
| acetoxy | CC(=O)Oc1cccc2cc(C#N)[nH]c12 | CC(=O)Oc1[c]ccc2cc(C#N)[nH]c12 + [H] | 4.930 |
| methylthio | CSc1cccc2cc(C#N)[nH]c12 | CSc1[c]ccc2cc(C#N)[nH]c12 + [H] | 4.937 |
| hydroxy | N#Cc1cc2cccc(O)c2[nH]1 | N#Cc1cc2cc[c]c(O)c2[nH]1 + [H] | 4.944 |
| mercapto | N#Cc1cc2cccc(S)c2[nH]1 | N#Cc1cc2cc[c]c(S)c2[nH]1 + [H] | 4.945 |
| methylsulfonyl | CS(=O)(=O)c1cccc2cc(C#N)[nH]c12 | CS(=O)(=O)c1[c]ccc2cc(C#N)[nH]c12 + [H] | 4.976 |
| chloro | N#Cc1cc2cccc(Cl)c2[nH]1 | N#Cc1cc2cc[c]c(Cl)c2[nH]1 + [H] | 4.982 |
| cyano | N#Cc1cc2cccc(C#N)c2[nH]1 | N#Cc1cc2cc[c]c(C#N)c2[nH]1 + [H] | 4.986 |

| substituent | molecule | product | bond dissociation enthalpy (eV) |
| --- | --- | --- | --- |
| H | CC(=O)OCCC1CC1 | [CH2]C(=O)OCCC1CC1 + [H] | 4.271 |
| mercapto | CC(=O)OC(S)CC1CC1 | [CH2]C(=O)OC(S)CC1CC1 + [H] | 4.271 |
| carboxymethyl | CC(=O)OC(CC(=O)O)CC1CC1 | [CH2]C(=O)OC(CC(=O)O)CC1CC1 + [H] | 4.271 |
| dimethylamino | CC(=O)OC(CC1CC1)N(C)C | [CH2]C(=O)OC(CC1CC1)N(C)C + [H] | 4.281 |
| trifluoromethyl | CC(=O)OC(CC1CC1)C(F)(F)F | [CH2]C(=O)OC(CC1CC1)C(F)(F)F + [H] | 4.282 |
| nitro | CC(=O)OC(CC1CC1)[N+](=O)[O-] | [CH2]C(=O)OC(CC1CC1)[N+](=O)[O-] + [H] | 4.286 |
| chloromethyl | CC(=O)OC(CCl)CC1CC1 | [CH2]C(=O)OC(CCl)CC1CC1 + [H] | 4.289 |
| trimethylsilyl | CC(=O)OC(CC1CC1)[Si](C)(C)C | [CH2]C(=O)OC(CC1CC1)[Si](C)(C)C + [H] | 4.298 |